Relaxed molecules: calculated positions (Å); atoms in the order of the SMILES, hydrogens last

C1: at (1.04, 1.27, 2.76)
C2: at (0.04, 1.54, 2.14)
C3: at (-1.14, 1.83, 1.33)
C4: at (-0.88, 1.57, -0.16)
B5: at (-0.49, 0.07, -0.43)
N6: at (0.58, -0.25, -1.29)
C7: at (1.08, -1.50, -1.66)
C8: at (0.41, -2.72, -1.08)
O9: at (2.03, -1.57, -2.41)
H10: at (1.91, 1.03, 3.32)
H11: at (-1.44, 2.87, 1.49)
H12: at (-1.97, 1.21, 1.68)
H13: at (-1.80, 1.79, -0.71)
H14: at (-0.12, 2.26, -0.52)
H15: at (-1.10, -0.82, 0.08)
H16: at (1.12, 0.48, -1.72)
H17: at (0.92, -3.60, -1.47)
H18: at (-0.64, -2.74, -1.36)
H19: at (0.46, -2.70, 0.00)

Bonds of each atom but hydrogen, with their lengths:
C1: C2 1.21, H10 1.06
C2: C1 1.21, C3 1.46
C3: C2 1.46, C4 1.53, H11 1.09, H12 1.09
C4: C3 1.53, B5 1.57, H13 1.09, H14 1.09
B5: C4 1.57, N6 1.41, H15 1.19
N6: B5 1.41, C7 1.40, H16 1.00
C7: N6 1.40, C8 1.51, O9 1.21
C8: C7 1.51, H17 1.09, H18 1.09, H19 1.08
O9: C7 1.21

Double bond: C7=O9
Triple bond: C1#C2

SMILES: C#CCCBNC(C)=O


C1: at (-1.07, -2.39, 0.59)
Si2: at (-0.30, -0.70, 0.76)
C3: at (1.30, -0.78, 1.70)
C4: at (-1.49, 0.47, 1.58)
C5: at (0.05, -0.02, -0.98)
Cl6: at (1.12, -1.19, -1.85)
C7: at (0.69, 1.36, -1.00)
C8: at (0.84, 1.95, -2.39)
Cl9: at (-0.75, 2.24, -3.15)
H10: at (-0.38, -3.09, 0.11)
H11: at (-1.97, -2.35, -0.02)
H12: at (-1.33, -2.79, 1.57)
H13: at (2.02, -1.44, 1.20)
H14: at (1.14, -1.17, 2.71)
H15: at (1.76, 0.20, 1.80)
H16: at (-2.40, 0.59, 0.99)
H17: at (-1.78, 0.09, 2.56)
H18: at (-1.05, 1.46, 1.73)
H19: at (-0.87, 0.00, -1.56)
H20: at (1.68, 1.31, -0.54)
H21: at (0.07, 2.04, -0.40)
H22: at (1.34, 2.92, -2.35)
H23: at (1.39, 1.28, -3.05)

Bonds of each atom but hydrogen, with their lengths:
C1: Si2 1.86, H10 1.09, H11 1.09, H12 1.09
Si2: C1 1.86, C3 1.86, C4 1.86, C5 1.90
C3: Si2 1.86, H13 1.10, H14 1.09, H15 1.09
C4: Si2 1.86, H16 1.09, H17 1.09, H18 1.09
C5: Si2 1.90, Cl6 1.81, C7 1.52, H19 1.09
Cl6: C5 1.81
C7: C5 1.52, C8 1.52, H20 1.09, H21 1.10
C8: C7 1.52, Cl9 1.79, H22 1.09, H23 1.09
Cl9: C8 1.79

C5 [C@H]: H19, Cl6, C7 anticlockwise seen from Si2

SMILES: C[Si](C)(C)[C@H](Cl)CCCl